# Computed effects of one substituent (gas phase, 298.15 K, ±0.6 kcal/mol)

## Bond dissociation enthalpy

{"substituent": "chloro", "molecule": "NC(C(=O)O)C(=O)OCCl", "product": "N[C](C(=O)O)C(=O)OCCl + [H]", "bond_dissociation_enthalpy_kcal_per_mol": 69.7}
{"substituent": "methoxycarbonyl", "molecule": "COC(=O)COC(=O)C(N)C(=O)O", "product": "COC(=O)COC(=O)[C](N)C(=O)O + [H]", "bond_dissociation_enthalpy_kcal_per_mol": 70.0}
{"substituent": "phenyl", "molecule": "NC(C(=O)O)C(=O)OCc1ccccc1", "product": "N[C](C(=O)O)C(=O)OCc1ccccc1 + [H]", "bond_dissociation_enthalpy_kcal_per_mol": 71.5}
{"substituent": "cyano", "molecule": "N#CCOC(=O)C(N)C(=O)O", "product": "N#CCOC(=O)[C](N)C(=O)O + [H]", "bond_dissociation_enthalpy_kcal_per_mol": 71.7}
{"substituent": "tert-butyl", "molecule": "CC(C)(C)COC(=O)C(N)C(=O)O", "product": "CC(C)(C)COC(=O)[C](N)C(=O)O + [H]", "bond_dissociation_enthalpy_kcal_per_mol": 73.6}
{"substituent": "acetamido", "molecule": "CC(=O)NCOC(=O)C(N)C(=O)O", "product": "CC(=O)NCOC(=O)[C](N)C(=O)O + [H]", "bond_dissociation_enthalpy_kcal_per_mol": 74.4}
{"substituent": "amino", "molecule": "NCOC(=O)C(N)C(=O)O", "product": "NCOC(=O)[C](N)C(=O)O + [H]", "bond_dissociation_enthalpy_kcal_per_mol": 75.0}
{"substituent": "nitro", "molecule": "NC(C(=O)O)C(=O)OC[N+](=O)[O-]", "product": "N[C](C(=O)O)C(=O)OC[N+](=O)[O-] + [H]", "bond_dissociation_enthalpy_kcal_per_mol": 75.3}
{"substituent": "dimethylamino", "molecule": "CN(C)COC(=O)C(N)C(=O)O", "product": "CN(C)COC(=O)[C](N)C(=O)O + [H]", "bond_dissociation_enthalpy_kcal_per_mol": 75.5}
{"substituent": "fluoro", "molecule": "NC(C(=O)O)C(=O)OCF", "product": "N[C](C(=O)O)C(=O)OCF + [H]", "bond_dissociation_enthalpy_kcal_per_mol": 75.6}
{"substituent": "hydroxy", "molecule": "NC(C(=O)O)C(=O)OCO", "product": "N[C](C(=O)O)C(=O)OCO + [H]", "bond_dissociation_enthalpy_kcal_per_mol": 75.7}
{"substituent": "vinyl", "molecule": "C=CCOC(=O)C(N)C(=O)O", "product": "C=CCOC(=O)[C](N)C(=O)O + [H]", "bond_dissociation_enthalpy_kcal_per_mol": 75.8}
{"substituent": "trifluoromethyl", "molecule": "NC(C(=O)O)C(=O)OCC(F)(F)F", "product": "N[C](C(=O)O)C(=O)OCC(F)(F)F + [H]", "bond_dissociation_enthalpy_kcal_per_mol": 75.8}
{"substituent": "isopropyl", "molecule": "CC(C)COC(=O)C(N)C(=O)O", "product": "CC(C)COC(=O)[C](N)C(=O)O + [H]", "bond_dissociation_enthalpy_kcal_per_mol": 75.8}
{"substituent": "benzyl", "molecule": "NC(C(=O)O)C(=O)OCCc1ccccc1", "product": "N[C](C(=O)O)C(=O)OCCc1ccccc1 + [H]", "bond_dissociation_enthalpy_kcal_per_mol": 76.0}
{"substituent": "H", "molecule": "COC(=O)C(N)C(=O)O", "product": "COC(=O)[C](N)C(=O)O + [H]", "bond_dissociation_enthalpy_kcal_per_mol": 76.1}
{"substituent": "ethynyl", "molecule": "C#CCOC(=O)C(N)C(=O)O", "product": "C#CCOC(=O)[C](N)C(=O)O + [H]", "bond_dissociation_enthalpy_kcal_per_mol": 76.2}
{"substituent": "methyl", "molecule": "CCOC(=O)C(N)C(=O)O", "product": "CCOC(=O)[C](N)C(=O)O + [H]", "bond_dissociation_enthalpy_kcal_per_mol": 76.2}
{"substituent": "formyl", "molecule": "NC(C(=O)O)C(=O)OCC=O", "product": "N[C](C(=O)O)C(=O)OCC=O + [H]", "bond_dissociation_enthalpy_kcal_per_mol": 76.4}
{"substituent": "ethyl", "molecule": "CCCOC(=O)C(N)C(=O)O", "product": "CCCOC(=O)[C](N)C(=O)O + [H]", "bond_dissociation_enthalpy_kcal_per_mol": 76.4}
{"substituent": "cyclopropyl", "molecule": "NC(C(=O)O)C(=O)OCC1CC1", "product": "N[C](C(=O)O)C(=O)OCC1CC1 + [H]", "bond_dissociation_enthalpy_kcal_per_mol": 76.5}
{"substituent": "mercapto", "molecule": "NC(C(=O)O)C(=O)OCS", "product": "N[C](C(=O)O)C(=O)OCS + [H]", "bond_dissociation_enthalpy_kcal_per_mol": 76.5}
{"substituent": "carbamoyl", "molecule": "NC(=O)COC(=O)C(N)C(=O)O", "product": "N[C](C(=O)O)C(=O)OCC(N)=O + [H]", "bond_dissociation_enthalpy_kcal_per_mol": 76.6}
{"substituent": "acetyl", "molecule": "CC(=O)COC(=O)C(N)C(=O)O", "product": "CC(=O)COC(=O)[C](N)C(=O)O + [H]", "bond_dissociation_enthalpy_kcal_per_mol": 76.7}
{"substituent": "methylthio", "molecule": "CSCOC(=O)C(N)C(=O)O", "product": "CSCOC(=O)[C](N)C(=O)O + [H]", "bond_dissociation_enthalpy_kcal_per_mol": 76.7}
{"substituent": "carboxy", "molecule": "NC(C(=O)O)C(=O)OCC(=O)O", "product": "N[C](C(=O)O)C(=O)OCC(=O)O + [H]", "bond_dissociation_enthalpy_kcal_per_mol": 77.0}
{"substituent": "acetoxy", "molecule": "CC(=O)OCOC(=O)C(N)C(=O)O", "product": "CC(=O)OCOC(=O)[C](N)C(=O)O + [H]", "bond_dissociation_enthalpy_kcal_per_mol": 77.6}
{"substituent": "methylsulfonyl", "molecule": "CS(=O)(=O)COC(=O)C(N)C(=O)O", "product": "CS(=O)(=O)COC(=O)[C](N)C(=O)O + [H]", "bond_dissociation_enthalpy_kcal_per_mol": 77.7}
{"substituent": "hydroxymethyl", "molecule": "NC(C(=O)O)C(=O)OCCO", "product": "N[C](C(=O)O)C(=O)OCCO + [H]", "bond_dissociation_enthalpy_kcal_per_mol": 78.1}
{"substituent": "aminomethyl", "molecule": "NCCOC(=O)C(N)C(=O)O", "product": "NCCOC(=O)[C](N)C(=O)O + [H]", "bond_dissociation_enthalpy_kcal_per_mol": 78.2}
{"substituent": "bromo", "molecule": "NC(C(=O)O)C(=O)OCBr", "product": "N[C](C(=O)O)C(=O)OCBr + [H]", "bond_dissociation_enthalpy_kcal_per_mol": 79.1}
{"substituent": "methoxy", "molecule": "COCOC(=O)C(N)C(=O)O", "product": "COCOC(=O)[C](N)C(=O)O + [H]", "bond_dissociation_enthalpy_kcal_per_mol": 79.2}

{"substituent": "isopropyl", "molecule": "CC(C)N1CC(C(F)(F)F)CC1=O", "product": "CC(C)N1C[C](C(F)(F)F)CC1=O + [H]", "bond_dissociation_enthalpy_kcal_per_mol": 99.1}
{"substituent": "methyl", "molecule": "CN1CC(C(F)(F)F)CC1=O", "product": "CN1C[C](C(F)(F)F)CC1=O + [H]", "bond_dissociation_enthalpy_kcal_per_mol": 99.1}
{"substituent": "dimethylamino", "molecule": "CN(C)N1CC(C(F)(F)F)CC1=O", "product": "CN(C)N1C[C](C(F)(F)F)CC1=O + [H]", "bond_dissociation_enthalpy_kcal_per_mol": 99.1}
{"substituent": "vinyl", "molecule": "C=CN1CC(C(F)(F)F)CC1=O", "product": "C=CN1C[C](C(F)(F)F)CC1=O + [H]", "bond_dissociation_enthalpy_kcal_per_mol": 99.1}
{"substituent": "H", "molecule": "O=C1CC(C(F)(F)F)CN1", "product": "O=C1C[C](C(F)(F)F)CN1 + [H]", "bond_dissociation_enthalpy_kcal_per_mol": 99.2}
{"substituent": "ethyl", "molecule": "CCN1CC(C(F)(F)F)CC1=O", "product": "CCN1C[C](C(F)(F)F)CC1=O + [H]", "bond_dissociation_enthalpy_kcal_per_mol": 99.2}
{"substituent": "benzyl", "molecule": "O=C1CC(C(F)(F)F)CN1Cc1ccccc1", "product": "O=C1C[C](C(F)(F)F)CN1Cc1ccccc1 + [H]", "bond_dissociation_enthalpy_kcal_per_mol": 99.2}
{"substituent": "tert-butyl", "molecule": "CC(C)(C)N1CC(C(F)(F)F)CC1=O", "product": "CC(C)(C)N1C[C](C(F)(F)F)CC1=O + [H]", "bond_dissociation_enthalpy_kcal_per_mol": 99.3}
{"substituent": "carbamoyl", "molecule": "NC(=O)N1CC(C(F)(F)F)CC1=O", "product": "NC(=O)N1C[C](C(F)(F)F)CC1=O + [H]", "bond_dissociation_enthalpy_kcal_per_mol": 99.3}
{"substituent": "acetyl", "molecule": "CC(=O)N1CC(C(F)(F)F)CC1=O", "product": "CC(=O)N1C[C](C(F)(F)F)CC1=O + [H]", "bond_dissociation_enthalpy_kcal_per_mol": 99.3}
{"substituent": "methoxycarbonyl", "molecule": "COC(=O)N1CC(C(F)(F)F)CC1=O", "product": "COC(=O)N1C[C](C(F)(F)F)CC1=O + [H]", "bond_dissociation_enthalpy_kcal_per_mol": 99.3}
{"substituent": "cyclopropyl", "molecule": "O=C1CC(C(F)(F)F)CN1C1CC1", "product": "O=C1C[C](C(F)(F)F)CN1C1CC1 + [H]", "bond_dissociation_enthalpy_kcal_per_mol": 99.3}
{"substituent": "phenyl", "molecule": "O=C1CC(C(F)(F)F)CN1c1ccccc1", "product": "O=C1C[C](C(F)(F)F)CN1c1ccccc1 + [H]", "bond_dissociation_enthalpy_kcal_per_mol": 99.4}
{"substituent": "aminomethyl", "molecule": "NCN1CC(C(F)(F)F)CC1=O", "product": "NCN1C[C](C(F)(F)F)CC1=O + [H]", "bond_dissociation_enthalpy_kcal_per_mol": 99.4}
{"substituent": "ethynyl", "molecule": "C#CN1CC(C(F)(F)F)CC1=O", "product": "C#CN1C[C](C(F)(F)F)CC1=O + [H]", "bond_dissociation_enthalpy_kcal_per_mol": 99.4}
{"substituent": "formyl", "molecule": "O=CN1CC(C(F)(F)F)CC1=O", "product": "O=CN1C[C](C(F)(F)F)CC1=O + [H]", "bond_dissociation_enthalpy_kcal_per_mol": 99.4}
{"substituent": "methylthio", "molecule": "CSN1CC(C(F)(F)F)CC1=O", "product": "CSN1C[C](C(F)(F)F)CC1=O + [H]", "bond_dissociation_enthalpy_kcal_per_mol": 99.5}
{"substituent": "hydroxymethyl", "molecule": "O=C1CC(C(F)(F)F)CN1CO", "product": "O=C1C[C](C(F)(F)F)CN1CO + [H]", "bond_dissociation_enthalpy_kcal_per_mol": 99.5}
{"substituent": "carboxy", "molecule": "O=C(O)N1CC(C(F)(F)F)CC1=O", "product": "O=C(O)N1C[C](C(F)(F)F)CC1=O + [H]", "bond_dissociation_enthalpy_kcal_per_mol": 99.5}
{"substituent": "mercapto", "molecule": "O=C1CC(C(F)(F)F)CN1S", "product": "O=C1C[C](C(F)(F)F)CN1S + [H]", "bond_dissociation_enthalpy_kcal_per_mol": 99.5}
{"substituent": "amino", "molecule": "NN1CC(C(F)(F)F)CC1=O", "product": "NN1C[C](C(F)(F)F)CC1=O + [H]", "bond_dissociation_enthalpy_kcal_per_mol": 99.5}
{"substituent": "acetamido", "molecule": "CC(=O)NN1CC(C(F)(F)F)CC1=O", "product": "CC(=O)NN1C[C](C(F)(F)F)CC1=O + [H]", "bond_dissociation_enthalpy_kcal_per_mol": 99.6}
{"substituent": "cyano", "molecule": "N#CN1CC(C(F)(F)F)CC1=O", "product": "N#CN1C[C](C(F)(F)F)CC1=O + [H]", "bond_dissociation_enthalpy_kcal_per_mol": 99.7}
{"substituent": "trifluoromethyl", "molecule": "O=C1CC(C(F)(F)F)CN1C(F)(F)F", "product": "O=C1C[C](C(F)(F)F)CN1C(F)(F)F + [H]", "bond_dissociation_enthalpy_kcal_per_mol": 99.7}
{"substituent": "methylsulfonyl", "molecule": "CS(=O)(=O)N1CC(C(F)(F)F)CC1=O", "product": "CS(=O)(=O)N1C[C](C(F)(F)F)CC1=O + [H]", "bond_dissociation_enthalpy_kcal_per_mol": 99.9}
{"substituent": "methoxy", "molecule": "CON1CC(C(F)(F)F)CC1=O", "product": "CON1C[C](C(F)(F)F)CC1=O + [H]", "bond_dissociation_enthalpy_kcal_per_mol": 99.9}
{"substituent": "bromo", "molecule": "O=C1CC(C(F)(F)F)CN1Br", "product": "O=C1C[C](C(F)(F)F)CN1Br + [H]", "bond_dissociation_enthalpy_kcal_per_mol": 100.0}
{"substituent": "acetoxy", "molecule": "CC(=O)ON1CC(C(F)(F)F)CC1=O", "product": "CC(=O)ON1C[C](C(F)(F)F)CC1=O + [H]", "bond_dissociation_enthalpy_kcal_per_mol": 100.0}
{"substituent": "chloro", "molecule": "O=C1CC(C(F)(F)F)CN1Cl", "product": "O=C1C[C](C(F)(F)F)CN1Cl + [H]", "bond_dissociation_enthalpy_kcal_per_mol": 100.0}
{"substituent": "nitro", "molecule": "O=C1CC(C(F)(F)F)CN1[N+](=O)[O-]", "product": "O=C1C[C](C(F)(F)F)CN1[N+](=O)[O-] + [H]", "bond_dissociation_enthalpy_kcal_per_mol": 100.1}
{"substituent": "hydroxy", "molecule": "O=C1CC(C(F)(F)F)CN1O", "product": "O=C1C[C](C(F)(F)F)CN1O + [H]", "bond_dissociation_enthalpy_kcal_per_mol": 100.2}
{"substituent": "fluoro", "molecule": "O=C1CC(C(F)(F)F)CN1F", "product": "O=C1C[C](C(F)(F)F)CN1F + [H]", "bond_dissociation_enthalpy_kcal_per_mol": 100.6}

## Deprotonation enthalpy

{"substituent": "cyano", "molecule": "N#Cc1cccc(C(=O)NCO)c1", "product": "N#Cc1cccc(C(=O)[N-]CO)c1", "deprotonation_enthalpy_kcal_per_mol": 337.6}
{"substituent": "nitro", "molecule": "O=C(NCO)c1cccc([N+](=O)[O-])c1", "product": "O=C([N-]CO)c1cccc([N+](=O)[O-])c1", "deprotonation_enthalpy_kcal_per_mol": 337.6}
{"substituent": "methylsulfonyl", "molecule": "CS(=O)(=O)c1cccc(C(=O)NCO)c1", "product": "CS(=O)(=O)c1cccc(C(=O)[N-]CO)c1", "deprotonation_enthalpy_kcal_per_mol": 338.4}
{"substituent": "trifluoromethyl", "molecule": "O=C(NCO)c1cccc(C(F)(F)F)c1", "product": "O=C([N-]CO)c1cccc(C(F)(F)F)c1", "deprotonation_enthalpy_kcal_per_mol": 339.9}
{"substituent": "formyl", "molecule": "O=Cc1cccc(C(=O)NCO)c1", "product": "O=Cc1cccc(C(=O)[N-]CO)c1", "deprotonation_enthalpy_kcal_per_mol": 340.2}
{"substituent": "carbamoyl", "molecule": "NC(=O)c1cccc(C(=O)NCO)c1", "product": "NC(=O)c1cccc(C(=O)[N-]CO)c1", "deprotonation_enthalpy_kcal_per_mol": 340.9}
{"substituent": "acetyl", "molecule": "CC(=O)c1cccc(C(=O)NCO)c1", "product": "CC(=O)c1cccc(C(=O)[N-]CO)c1", "deprotonation_enthalpy_kcal_per_mol": 341.1}
{"substituent": "bromo", "molecule": "O=C(NCO)c1cccc(Br)c1", "product": "O=C([N-]CO)c1cccc(Br)c1", "deprotonation_enthalpy_kcal_per_mol": 341.9}
{"substituent": "chloro", "molecule": "O=C(NCO)c1cccc(Cl)c1", "product": "O=C([N-]CO)c1cccc(Cl)c1", "deprotonation_enthalpy_kcal_per_mol": 342.2}
{"substituent": "carboxy", "molecule": "O=C(O)c1cccc(C(=O)NCO)c1", "product": "O=C(O)c1cccc(C(=O)[N-]CO)c1", "deprotonation_enthalpy_kcal_per_mol": 342.3}
{"substituent": "fluoro", "molecule": "O=C(NCO)c1cccc(F)c1", "product": "O=C([N-]CO)c1cccc(F)c1", "deprotonation_enthalpy_kcal_per_mol": 343.1}
{"substituent": "methoxycarbonyl", "molecule": "COC(=O)c1cccc(C(=O)NCO)c1", "product": "COC(=O)c1cccc(C(=O)[N-]CO)c1", "deprotonation_enthalpy_kcal_per_mol": 343.3}
{"substituent": "mercapto", "molecule": "O=C(NCO)c1cccc(S)c1", "product": "O=C([N-]CO)c1cccc(S)c1", "deprotonation_enthalpy_kcal_per_mol": 343.7}
{"substituent": "acetamido", "molecule": "CC(=O)Nc1cccc(C(=O)NCO)c1", "product": "CC(=O)Nc1cccc(C(=O)[N-]CO)c1", "deprotonation_enthalpy_kcal_per_mol": 343.8}
{"substituent": "ethynyl", "molecule": "C#Cc1cccc(C(=O)NCO)c1", "product": "C#Cc1cccc(C(=O)[N-]CO)c1", "deprotonation_enthalpy_kcal_per_mol": 343.8}
{"substituent": "hydroxymethyl", "molecule": "O=C(NCO)c1cccc(CO)c1", "product": "O=C([N-]CO)c1cccc(CO)c1", "deprotonation_enthalpy_kcal_per_mol": 344.1}
{"substituent": "acetoxy", "molecule": "CC(=O)Oc1cccc(C(=O)NCO)c1", "product": "CC(=O)Oc1cccc(C(=O)[N-]CO)c1", "deprotonation_enthalpy_kcal_per_mol": 344.7}
{"substituent": "methylthio", "molecule": "CSc1cccc(C(=O)NCO)c1", "product": "CSc1cccc(C(=O)[N-]CO)c1", "deprotonation_enthalpy_kcal_per_mol": 344.8}
{"substituent": "phenyl", "molecule": "O=C(NCO)c1cccc(-c2ccccc2)c1", "product": "O=C([N-]CO)c1cccc(-c2ccccc2)c1", "deprotonation_enthalpy_kcal_per_mol": 345.0}
{"substituent": "hydroxy", "molecule": "O=C(NCO)c1cccc(O)c1", "product": "O=C([N-]CO)c1cccc(O)c1", "deprotonation_enthalpy_kcal_per_mol": 345.4}
{"substituent": "vinyl", "molecule": "C=Cc1cccc(C(=O)NCO)c1", "product": "C=Cc1cccc(C(=O)[N-]CO)c1", "deprotonation_enthalpy_kcal_per_mol": 345.4}
{"substituent": "aminomethyl", "molecule": "NCc1cccc(C(=O)NCO)c1", "product": "NCc1cccc(C(=O)[N-]CO)c1", "deprotonation_enthalpy_kcal_per_mol": 345.5}
{"substituent": "benzyl", "molecule": "O=C(NCO)c1cccc(Cc2ccccc2)c1", "product": "O=C([N-]CO)c1cccc(Cc2ccccc2)c1", "deprotonation_enthalpy_kcal_per_mol": 346.1}
{"substituent": "cyclopropyl", "molecule": "O=C(NCO)c1cccc(C2CC2)c1", "product": "O=C([N-]CO)c1cccc(C2CC2)c1", "deprotonation_enthalpy_kcal_per_mol": 346.3}
{"substituent": "methoxy", "molecule": "COc1cccc(C(=O)NCO)c1", "product": "COc1cccc(C(=O)[N-]CO)c1", "deprotonation_enthalpy_kcal_per_mol": 346.5}
{"substituent": "H", "molecule": "O=C(NCO)c1ccccc1", "product": "O=C([N-]CO)c1ccccc1", "deprotonation_enthalpy_kcal_per_mol": 346.7}
{"substituent": "tert-butyl", "molecule": "CC(C)(C)c1cccc(C(=O)NCO)c1", "product": "CC(C)(C)c1cccc(C(=O)[N-]CO)c1", "deprotonation_enthalpy_kcal_per_mol": 346.8}
{"substituent": "isopropyl", "molecule": "CC(C)c1cccc(C(=O)NCO)c1", "product": "CC(C)c1cccc(C(=O)[N-]CO)c1", "deprotonation_enthalpy_kcal_per_mol": 346.9}
{"substituent": "ethyl", "molecule": "CCc1cccc(C(=O)NCO)c1", "product": "CCc1cccc(C(=O)[N-]CO)c1", "deprotonation_enthalpy_kcal_per_mol": 347.2}
{"substituent": "methyl", "molecule": "Cc1cccc(C(=O)NCO)c1", "product": "Cc1cccc(C(=O)[N-]CO)c1", "deprotonation_enthalpy_kcal_per_mol": 347.4}
{"substituent": "amino", "molecule": "Nc1cccc(C(=O)NCO)c1", "product": "Nc1cccc(C(=O)[N-]CO)c1", "deprotonation_enthalpy_kcal_per_mol": 348.3}
{"substituent": "dimethylamino", "molecule": "CN(C)c1cccc(C(=O)NCO)c1", "product": "CN(C)c1cccc(C(=O)[N-]CO)c1", "deprotonation_enthalpy_kcal_per_mol": 348.9}